## Conformers, calculated (gas phase, atoms numbered as in the SMILES, hydrogens last, ±0.004 eV)

### OCOc1nnsc1/N=N\c1nnc([C@H](O)C2CCCC2)[nH]1

| conformer | shape | relative energy (eV) |
| --- | --- | --- |
| 1 | H23-O1-C2-O3 74°; O1-C2-O3-C4 -72°; C2-O3-C4-N5 16°; S7-C8-N9-N10 -142°; N9-N10-C11-N12 24°; hydrogen bond O1-H···N5 2.19 Å | 0.000 |
| 2 | H23-O1-C2-O3 74°; O1-C2-O3-C4 -73°; C2-O3-C4-N5 18°; S7-C8-N9-N10 -143°; N9-N10-C11-N12 25°; hydrogen bond O1-H···N5 2.19 Å | 0.005 |

### OCOc1sc(Br)cc1B(O)O

| conformer | shape | relative energy (eV) |
| --- | --- | --- |
| 1 | H13-O1-C2-O3 -78°; O1-C2-O3-C4 67°; C2-O3-C4-S5 35°; C8-C9-B10-O11 1°; C9-B10-O11-H17 180° | 0.000 |
| 2 | H13-O1-C2-O3 -68°; O1-C2-O3-C4 -72°; C2-O3-C4-S5 40°; C8-C9-B10-O11 179°; C9-B10-O11-H17 -1° | 0.103 |
| 3 | H13-O1-C2-O3 85°; O1-C2-O3-C4 -73°; C2-O3-C4-S5 74°; C8-C9-B10-O11 171°; C9-B10-O11-H17 -2° | 0.152 |
| 4 | H13-O1-C2-O3 -67°; O1-C2-O3-C4 -75°; C2-O3-C4-S5 100°; C8-C9-B10-O11 -173°; C9-B10-O11-H17 -178° | 0.249 |

### OCS[C@H]1CC[C@H]2O[C@@H](OC(F)(F)F)[C@H]21

| conformer | shape | relative energy (eV) |
| --- | --- | --- |
| 1 | H16-O1-C2-S3 54°; O1-C2-S3-C4 65°; C2-S3-C4-C5 98°; O8-C9-O10-C11 -97°; C9-O10-C11-F12 -66° | 0.000 |
| 2 | H16-O1-C2-S3 55°; O1-C2-S3-C4 65°; C2-S3-C4-C5 101°; O8-C9-O10-C11 -100°; C9-O10-C11-F12 -67° | 0.001 |
| 3 | H16-O1-C2-S3 -54°; O1-C2-S3-C4 -63°; C2-S3-C4-C5 100°; O8-C9-O10-C11 -99°; C9-O10-C11-F12 174° | 0.005 |
| 4 | H16-O1-C2-S3 -56°; O1-C2-S3-C4 -62°; C2-S3-C4-C5 174°; O8-C9-O10-C11 -138°; C9-O10-C11-F12 67° | 0.040 |

### OCSc1cc(C(F)F)c(C(F)(F)F)s1

| conformer | shape | relative energy (eV) |
| --- | --- | --- |
| 1 | H16-O1-C2-S3 61°; O1-C2-S3-C4 67°; C2-S3-C4-C5 -87°; C5-C6-C7-F8 116°; C6-C10-C11-F12 -155° | 0.000 |
| 2 | H16-O1-C2-S3 62°; O1-C2-S3-C4 69°; C2-S3-C4-C5 -81°; C5-C6-C7-F8 -98°; C6-C10-C11-F12 -165° | 0.061 |
| 3 | H16-O1-C2-S3 -70°; O1-C2-S3-C4 66°; C2-S3-C4-C5 -90°; C5-C6-C7-F8 -143°; C6-C10-C11-F12 -76° | 0.063 |
| 4 | H16-O1-C2-S3 -55°; O1-C2-S3-C4 -63°; C2-S3-C4-C5 -27°; C5-C6-C7-F8 0°; C6-C10-C11-F12 37° | 0.074 |

### OCSc1ccccc1CO

| conformer | shape | relative energy (eV) |
| --- | --- | --- |
| 1 | H12-O1-C2-S3 -65°; O1-C2-S3-C4 97°; C2-S3-C4-C5 101°; C8-C9-C10-O11 -94°; C9-C10-O11-H21 53°; hydrogen bond O1-H···O11 1.82 Å | 0.000 |
| 2 | H12-O1-C2-S3 62°; O1-C2-S3-C4 -81°; C2-S3-C4-C5 -77°; C8-C9-C10-O11 113°; C9-C10-O11-H21 83° | 0.039 |
| 3 | H12-O1-C2-S3 -65°; O1-C2-S3-C4 67°; C2-S3-C4-C5 -92°; C8-C9-C10-O11 -114°; C9-C10-O11-H21 -69° | 0.118 |
| 4 | H12-O1-C2-S3 -50°; O1-C2-S3-C4 -76°; C2-S3-C4-C5 20°; C8-C9-C10-O11 0°; C9-C10-O11-H21 -179° | 0.145 |
| 5 | H12-O1-C2-S3 68°; O1-C2-S3-C4 -64°; C2-S3-C4-C5 -79°; C8-C9-C10-O11 3°; C9-C10-O11-H21 178° | 0.153 |

### OCSc1ccccc1O[C@H]1CCOS1

| conformer | shape | relative energy (eV) |
| --- | --- | --- |
| 1 | H16-O1-C2-S3 48°; O1-C2-S3-C4 -88°; C2-S3-C4-C5 -116°; C8-C9-O10-C11 -11°; C9-O10-C11-C12 -174° | 0.000 |
| 2 | H16-O1-C2-S3 50°; O1-C2-S3-C4 64°; C2-S3-C4-C5 -117°; C8-C9-O10-C11 -3°; C9-O10-C11-C12 -180° | 0.050 |
| 3 | H16-O1-C2-S3 -67°; O1-C2-S3-C4 68°; C2-S3-C4-C5 -105°; C8-C9-O10-C11 -122°; C9-O10-C11-C12 132° | 0.074 |
| 4 | H16-O1-C2-S3 57°; O1-C2-S3-C4 67°; C2-S3-C4-C5 -110°; C8-C9-O10-C11 -118°; C9-O10-C11-C12 130° | 0.078 |
| 5 | H16-O1-C2-S3 70°; O1-C2-S3-C4 -65°; C2-S3-C4-C5 117°; C8-C9-O10-C11 65°; C9-O10-C11-C12 78° | 0.148 |